Reaction thermochemistry, calculated (isolated molecules, 298.15 K, machine-learned potential, ±0.6 kcal/mol)

reaction                                                                          type                                                heat of reaction (kcal/mol)
CC(=O)C=NC(C)=O + methylamine, CN → CN=C(C)C=NC(C)=O + water, O                   imine formation with methylamine                    -4.8
CC(=O)C=NC(C)=O + hydrogen cyanide, C#N → CC(=O)N=CC(C)(O)C#N                     addition of hydrogen cyanide to the carbonyl group  -11.7
CC(=O)N=CC#N + chlorine, ClCl → N#CC=NC(=O)CCl + hydrogen chloride, Cl            chlorination of a saturated carbon                  -23.1
CC(=O)N=CC#N + hydrogen, [H][H] → CC(=O)NCC#N                                     hydrogenation of the C=N bond                       -37.2
CC(=O)N=CC(C)(C)C + hydrogen, [H][H] → CC(=O)NCC(C)(C)C                           hydrogenation of the C=N bond                       -32.6
CC(=O)N=CC(C)(C)C + chlorine, ClCl → CC(C)(C)C=NC(=O)CCl + hydrogen chloride, Cl  chlorination of a saturated carbon                  -24.6
CC(=O)N=CC1CC1 + chlorine, ClCl → CC(=O)N=CC1CC1Cl + hydrogen chloride, Cl        chlorination of a saturated carbon                  -27.3
CC(=O)N=CC1CC1 + methane, C → C=NC(C)=O + methylcyclopropane, CC1CC1              exchange of groups with methane                     11.6
CC(=O)N=CC1CO1 + chlorine, ClCl → CC(=O)N=CC1(Cl)CO1 + hydrogen chloride, Cl      chlorination of a saturated carbon                  -27.4
CC(=O)N=CC1CO1 + hydrogen, [H][H] → CC(=O)NCC1CO1                                 hydrogenation of the C=N bond                       -34.0
CC(=O)N=CCC#N + methane, C → hydrogen cyanide, C#N + CCC=NC(C)=O                  exchange of groups with methane                     5.7
CC(=O)N=CCC#N + water, O → CC(=O)N=CCC(N)=O                                       addition of water to the C≡N bond                   -20.3